# Vibrations of CP(C)[C@H]1C[C@@H]2CCC[C@H]2N[C@@H]1NN, C10H22N3P (computed, gas phase, harmonic)

Harmonic vibrations (cm^-1): 60, 68, 77, 98, 125, 161, 181, 203, 214, 239, 263, 277, 282, 313, 354, 357, 379, 389, 482, 516, 541, 607, 620, 674, 714, 725, 745, 759, 794, 808, 830, 838, 880, 899, 908, 916, 925, 963, 966, 975, 988, 1011, 1025, 1066, 1092, 1123, 1150, 1152, 1158, 1173, 1181, 1207, 1240, 1248, 1269, 1274, 1284, 1312, 1317, 1322, 1328, 1329, 1338, 1344, 1357, 1364, 1387, 1396, 1412, 1467, 1470, 1475, 1482, 1491, 1494, 1496, 1502, 1514, 1522, 1676, 2976, 2989, 3005, 3021, 3025, 3031, 3032, 3038, 3039, 3068, 3068, 3095, 3104, 3106, 3110, 3120, 3124, 3127, 3431, 3520, 3537, 3552
Zero-point energy: 204.0 kcal/mol
Entropy at 298.15 K (vibrations below 60 cm^-1 counted as 60): 509.0 J/(mol K)
Rotational constants (GHz): 0.789, 0.481, 0.374